Calculated conformers (gas phase, atoms numbered as in the SMILES, hydrogens last, ±0.004 eV)

CC(C)(C)/C=C\Br

conformer: shape | relative energy (eV)
1: C1-C2-C5-C6 61° | 0.000
2: C1-C2-C5-C6 121° | 0.048

18
CC(C)(C)/C=C\Br conformer 1, 0.000 eV
C 0.82 -1.32 -0.08
C -0.06 -0.08 -0.26
C -1.13 -0.39 -1.32
C 0.78 1.10 -0.76
C -0.77 0.28 1.02
C -0.29 0.63 2.22
Br 1.53 0.78 2.70
H 1.61 -1.14 0.65
H 1.28 -1.59 -1.03
H 0.22 -2.16 0.27
H -0.66 -0.65 -2.26
H -1.75 -1.23 -1.00
H -1.78 0.47 -1.48
H 1.58 1.35 -0.06
H 0.17 1.98 -0.91
H 1.24 0.84 -1.72
H -1.86 0.26 0.99
H -0.94 0.85 3.05

18
CC(C)(C)/C=C\Br conformer 2, 0.048 eV
C 1.17 -0.84 -0.88
C 0.23 -0.12 0.09
C 1.05 0.46 1.25
C -0.77 -1.14 0.65
C -0.38 1.04 -0.65
C -1.61 1.43 -0.97
Br -3.25 0.59 -0.57
H 1.69 -1.65 -0.36
H 1.92 -0.15 -1.27
H 0.62 -1.26 -1.72
H 1.80 1.16 0.88
H 1.56 -0.35 1.78
H 0.40 0.98 1.95
H -0.22 -1.93 1.15
H -1.37 -1.59 -0.14
H -1.45 -0.68 1.37
H 0.38 1.73 -1.03
H -1.78 2.33 -1.53

COC(=O)c1cc2nccnc2cn1

1: C1-O2-C3-O4 0°; O2-C3-C5-C6 -180° | 0.000
2: C1-O2-C3-O4 0°; O2-C3-C5-C6 1° | 0.043
3: C1-O2-C3-O4 165°; O2-C3-C5-C6 145° | 0.335

C[C@@H](N)[C@@]1(C#N)C[C@@](C#N)(CCO)[C@@H](B(O)O)N1

1: C1-C2-N3-H23 -161°; C1-C2-C4-C5 -51°; C7-C8-C11-C12 177°; C8-C11-C12-O13 -75°; C11-C12-O13-H31 166° | 0.000
2: C1-C2-N3-H23 57°; C1-C2-C4-C5 58°; C7-C8-C11-C12 -64°; C8-C11-C12-O13 -177°; C11-C12-O13-H31 179° | 0.174
3: C1-C2-N3-H23 -50°; C1-C2-C4-C5 178°; C7-C8-C11-C12 -67°; C8-C11-C12-O13 176°; C11-C12-O13-H31 174° | 0.216
4: C1-C2-N3-H23 -154°; C1-C2-C4-C5 -53°; C7-C8-C11-C12 66°; C8-C11-C12-O13 -175°; C11-C12-O13-H31 -58° | 0.231
5: C1-C2-N3-H23 -149°; C1-C2-C4-C5 61°; C7-C8-C11-C12 -66°; C8-C11-C12-O13 -179°; C11-C12-O13-H31 -61° | 0.241

CS(=O)(=O)C1=C[C@@H](c2ccc(Cl)cc2)C1

1: C1-S2-C5-C6 117°; C6-C7-C8-C9 45° | 0.000
2: C1-S2-C5-C6 -117°; C6-C7-C8-C9 -141° | 0.002